## Electron affinities of radicals (computed, isolated molecules, 298.15 K, machine-learned potential, ±2 kJ/mol)

radical: anion; electron affinity (kJ/mol)
[CH2]C(=O)C(CCO)CC1CC1: [CH2-]C(=O)C(CCO)CC1CC1; 244
CC(=O)[C](CCO)CC1CC1: CC(=O)[C-](CCO)CC1CC1; 195
[CH2]C(=O)C(CCO)CS(C)(=O)=O: [CH2-]C(=O)C(CCO)CS(C)(=O)=O; 260
CC(=O)[C](CCO)CS(C)(=O)=O: CC(=O)[C-](CCO)CS(C)(=O)=O; 239
CC(=O)C(CC[O])CS(C)(=O)=O: CC(=O)C(CC[O-])CS(C)(=O)=O; 279
CC(=O)C([CH]S(C)(=O)=O)CCO: CC(=O)C([CH-]S(C)(=O)=O)CCO; 238
[CH2]S(=O)(=O)CC(CCO)C(C)=O: [CH2-]S(=O)(=O)CC(CCO)C(C)=O; 263